Enthalpies of isomers of C4H7NO3S (calculated, gas phase, 298.15 K, from a machine-learned potential, ±0.19 kcal/mol):

| isomer | relative enthalpy (kcal/mol) |
| --- | --- |
| CS(=O)(=O)[C@H]1N[C@@H]1C=O | 0.0 |
| CS(=O)(=O)[C@H]1N[C@H]1C=O | 3.4 |